Computed conformers (isolated molecules, atoms numbered as in the SMILES, hydrogens last, machine-learned potential, ±0.4 kJ/mol)

O=C(N[C@@H]1CC[C@H]2CS[C@@H]2C1)c1ncc2ccccc2n1

conformer: shape, relative energy (kJ/mol)
1: O1-C2-N3-C4 0°; C2-N3-C4-C5 -80°; O1-C2-C12-N13 180°; N3 on C4 equatorial; C8 on C7 equatorial; S9 on C10 equatorial, 0.00
2: O1-C2-N3-C4 -4°; C2-N3-C4-C5 -79°; O1-C2-C12-N13 -3°; N3 on C4 equatorial; C8 on C7 equatorial; S9 on C10 equatorial, 0.54
3: O1-C2-N3-C4 4°; C2-N3-C4-C5 -153°; O1-C2-C12-N13 -175°; N3 on C4 equatorial; C8 on C7 equatorial; S9 on C10 equatorial, 0.70
4: O1-C2-N3-C4 -2°; C2-N3-C4-C5 65°; O1-C2-C12-N13 179°; N3 on C4 equatorial; C8 on C7 equatorial; S9 on C10 equatorial; hydrogen bond N3-H···N13 2.13 Å, 5.96
5: O1-C2-N3-C4 -3°; C2-N3-C4-C5 66°; O1-C2-C12-N13 -1°; N3 on C4 equatorial; C8 on C7 equatorial; S9 on C10 equatorial, 6.60

O=C(N[C@@H]1CC[C@H]2CS[C@H]2C1)c1ncc2ccccc2n1

1: O1-C2-N3-C4 -2°; C2-N3-C4-C5 -78°; O1-C2-C12-N13 179°, 0.00
2: O1-C2-N3-C4 -3°; C2-N3-C4-C5 -79°; O1-C2-C12-N13 -4°, 0.64
3: O1-C2-N3-C4 2°; C2-N3-C4-C5 -159°; O1-C2-C12-N13 -175°, 1.73
4: O1-C2-N3-C4 0°; C2-N3-C4-C5 61°; O1-C2-C12-N13 -2°, 3.18
5: O1-C2-N3-C4 -2°; C2-N3-C4-C5 59°; O1-C2-C12-N13 2°, 8.38

CCOC[Si](C)(C)[C@@]1(C(C)(C)C)[C@@H](N)CS[C@H]2[C@@H](OC)CCS[C@@H]21

1: C1-C2-O3-C4 180°; C2-O3-C4-Si5 -177°; O3-C4-Si5-C6 177°; C4-Si5-C8-C9 -78°; Si5-C8-C9-C10 -159°; Si5 on C8 equatorial; C9 on C8 axial; N14 on C13 axial; C18 on C17 equatorial; S23 on C24 equatorial; S16 on C17 equatorial; O19 on C18 axial; C8 on C24 equatorial, 0.00
2: C1-C2-O3-C4 -180°; C2-O3-C4-Si5 175°; O3-C4-Si5-C6 50°; C4-Si5-C8-C9 155°; Si5-C8-C9-C10 79°; Si5 on C8 equatorial; C9 on C8 axial; N14 on C13 axial; C18 on C17 equatorial; S23 on C24 equatorial; S16 on C17 equatorial; O19 on C18 axial; C8 on C24 equatorial, 0.31
3: C1-C2-O3-C4 82°; C2-O3-C4-Si5 -170°; O3-C4-Si5-C6 -27°; C4-Si5-C8-C9 160°; Si5-C8-C9-C10 80°; Si5 on C8 equatorial; C9 on C8 axial; N14 on C13 axial; C18 on C17 equatorial; S23 on C24 equatorial; S16 on C17 equatorial; O19 on C18 axial; C8 on C24 equatorial; hydrogen bond N14-H···O3 1.99 Å, 5.07
4: C1-C2-O3-C4 -172°; C2-O3-C4-Si5 97°; O3-C4-Si5-C6 66°; C4-Si5-C8-C9 -81°; Si5-C8-C9-C10 -159°; Si5 on C8 equatorial; C9 on C8 axial; N14 on C13 axial; C18 on C17 equatorial; S23 on C24 equatorial; S16 on C17 equatorial; O19 on C18 axial; C8 on C24 equatorial, 9.85
5: C1-C2-O3-C4 177°; C2-O3-C4-Si5 -111°; O3-C4-Si5-C6 42°; C4-Si5-C8-C9 37°; Si5-C8-C9-C10 81°; Si5 on C8 equatorial; C9 on C8 axial; N14 on C13 axial; C18 on C17 equatorial; S23 on C24 equatorial; S16 on C17 equatorial; O19 on C18 axial; C8 on C24 equatorial, 14.10

CCOC[Si](C)(C)[C@@]1(C(C)(C)C)[C@@H](N)CS[C@H]2[C@H](OC)CCS[C@@H]21

1: C1-C2-O3-C4 -180°; C2-O3-C4-Si5 -178°; O3-C4-Si5-C6 75°; C4-Si5-C8-C9 -76°; Si5-C8-C9-C10 -158°; hydrogen bond N14-H···O3 2.18 Å, 0.00
2: C1-C2-O3-C4 77°; C2-O3-C4-Si5 -180°; O3-C4-Si5-C6 78°; C4-Si5-C8-C9 -75°; Si5-C8-C9-C10 -38°; hydrogen bond N14-H···O3 2.20 Å, 5.79
3: C1-C2-O3-C4 -72°; C2-O3-C4-Si5 177°; O3-C4-Si5-C6 -62°; C4-Si5-C8-C9 160°; Si5-C8-C9-C10 83°, 14.82
4: C1-C2-O3-C4 77°; C2-O3-C4-Si5 -175°; O3-C4-Si5-C6 -51°; C4-Si5-C8-C9 -79°; Si5-C8-C9-C10 82°, 15.49
5: C1-C2-O3-C4 79°; C2-O3-C4-Si5 -174°; O3-C4-Si5-C6 -72°; C4-Si5-C8-C9 43°; Si5-C8-C9-C10 -33°, 18.16

CCOC[Si](C)(C)[C@@]1(C(C)(C)C)[C@@H]2SCC[C@@H](OC)[C@@H]2SC[C@@H]1N

1: C1-C2-O3-C4 -180°; C2-O3-C4-Si5 177°; O3-C4-Si5-C6 18°; C4-Si5-C8-C9 77°; Si5-C8-C9-C10 -159°; Si5 on C8 axial; C9 on C8 equatorial; S14 on C13 axial; C17 on C20 equatorial; N24 on C23 axial; C8 on C13 equatorial; O18 on C17 axial; S21 on C20 axial, 0.00
2: C1-C2-O3-C4 -178°; C2-O3-C4-Si5 -175°; O3-C4-Si5-C6 60°; C4-Si5-C8-C9 37°; Si5-C8-C9-C10 167°; Si5 on C8 axial; C9 on C8 equatorial; S14 on C13 axial; C17 on C20 equatorial; N24 on C23 axial; C8 on C13 equatorial; O18 on C17 axial; S21 on C20 axial, 0.23
3: C1-C2-O3-C4 -177°; C2-O3-C4-Si5 114°; O3-C4-Si5-C6 61°; C4-Si5-C8-C9 -158°; Si5-C8-C9-C10 78°; Si5 on C8 axial; C9 on C8 equatorial; S14 on C13 axial; C17 on C20 equatorial; N24 on C23 axial; C8 on C13 equatorial; O18 on C17 axial; S21 on C20 axial, 5.92
4: C1-C2-O3-C4 -74°; C2-O3-C4-Si5 -177°; O3-C4-Si5-C6 -48°; C4-Si5-C8-C9 -50°; Si5-C8-C9-C10 74°, 13.18
5: C1-C2-O3-C4 78°; C2-O3-C4-Si5 177°; O3-C4-Si5-C6 -44°; C4-Si5-C8-C9 -61°; Si5-C8-C9-C10 -37°, 15.57

CCOC[Si](C)(C)[C@@]1(C(C)(C)C)[C@@H]2SCC[C@H](OC)[C@@H]2SC[C@@H]1N

1: C1-C2-O3-C4 -169°; C2-O3-C4-Si5 179°; O3-C4-Si5-C6 -50°; C4-Si5-C8-C9 -165°; Si5-C8-C9-C10 -41°, 0.00
2: C1-C2-O3-C4 180°; C2-O3-C4-Si5 -177°; O3-C4-Si5-C6 59°; C4-Si5-C8-C9 79°; Si5-C8-C9-C10 -163°, 2.39
3: C1-C2-O3-C4 -77°; C2-O3-C4-Si5 -173°; O3-C4-Si5-C6 168°; C4-Si5-C8-C9 -49°; Si5-C8-C9-C10 76°, 3.82
4: C1-C2-O3-C4 -177°; C2-O3-C4-Si5 -177°; O3-C4-Si5-C6 173°; C4-Si5-C8-C9 93°; Si5-C8-C9-C10 -166°; hydrogen bond N24-H···O3 2.07 Å, 6.25
5: C1-C2-O3-C4 -177°; C2-O3-C4-Si5 175°; O3-C4-Si5-C6 -52°; C4-Si5-C8-C9 -165°; Si5-C8-C9-C10 -42°, 8.26